Reaction enthalpies from bond strengths, computed (gas phase, 298.15 K, bond dissociation enthalpies in kJ/mol, from a machine-learned potential, ±2 kJ/mol)

O=C(CBr)NCC(F)(F)F + N (ammonia) -> NNCC(F)(F)F + O=CCBr; broken N-C in O=C(CBr)NCC(F)(F)F 409.4, N-H in N (ammonia) 448.6; formed N-N in NNCC(F)(F)F 275.3, C-H in O=CCBr 371.0; ΔH 858.0 - 646.3 = 211.7 kJ/mol

CSc1nccc(S)n1 + Cl (hydrogen chloride) -> CCl (chloromethane) + Sc1ccnc(S)n1; broken C-S in CSc1nccc(S)n1 324.2, Cl-H in Cl (hydrogen chloride) 431.1; formed C-Cl in CCl (chloromethane) 349.7, S-H in Sc1ccnc(S)n1 375.3; ΔH 755.3 - 725.0 = 30.3 kJ/mol

NCCC(=O)CC(F)(F)F + BrBr (bromine) -> NBr + O=C(CCBr)CC(F)(F)F; broken N-C in NCCC(=O)CC(F)(F)F 364.4, Br-Br in BrBr (bromine) 192.5; formed N-Br in NBr 217.8, C-Br in O=C(CCBr)CC(F)(F)F 293.6; ΔH 556.9 - 511.4 = 45.5 kJ/mol

C=CCCC(N)(O)c1ccc(Cl)cc1 + N (ammonia) -> C=CCCC(N)(N)O + Clc1ccccc1 (chlorobenzene); broken C-C in C=CCCC(N)(O)c1ccc(Cl)cc1 416.0, N-H in N (ammonia) 448.6; formed C-N in C=CCCC(N)(N)O 373.3, C-H in Clc1ccccc1 (chlorobenzene) 474.5; ΔH 864.6 - 847.8 = 16.8 kJ/mol

C#Cc1cccc(C(F)(F)F)n1 + ClCl (chlorine) -> C#CCl (chloroacetylene) + FC(F)(F)c1cccc(Cl)n1; broken C-C in C#Cc1cccc(C(F)(F)F)n1 558.4, Cl-Cl in ClCl (chlorine) 242.0; formed C-Cl in C#CCl (chloroacetylene) 458.6, C-Cl in FC(F)(F)c1cccc(Cl)n1 388.4; ΔH 800.4 - 847.0 = -46.6 kJ/mol

CCc1cccc(C(=O)NCC(=O)OC)c1 + ClCl (chlorine) -> COC(=O)CNC(=O)c1cccc(CCCl)c1 + Cl (hydrogen chloride); broken C-H in CCc1cccc(C(=O)NCC(=O)OC)c1 425.9, Cl-Cl in ClCl (chlorine) 242.0; formed C-Cl in COC(=O)CNC(=O)c1cccc(CCCl)c1 356.2, H-Cl in Cl (hydrogen chloride) 431.1; ΔH 667.9 - 787.3 = -119.4 kJ/mol